Bond dissociation enthalpy by substituent, computed (gas phase, 298.15 K, machine-learned potential, ±0.6 kcal/mol)

substituent: molecule | product | bond dissociation enthalpy (kcal/mol)
amino: NCc1ccc2ccc(N)nc2c1 | NCc1c[c]c2ccc(N)nc2c1 + [H] | 112.4
cyclopropyl: NCc1ccc2ccc(C3CC3)nc2c1 | NCc1c[c]c2ccc(C3CC3)nc2c1 + [H] | 112.5
ethyl: CCc1ccc2ccc(CN)cc2n1 | CCc1ccc2[c]cc(CN)cc2n1 + [H] | 112.5
methyl: Cc1ccc2ccc(CN)cc2n1 | Cc1ccc2[c]cc(CN)cc2n1 + [H] | 112.5
methoxy: COc1ccc2ccc(CN)cc2n1 | COc1ccc2[c]cc(CN)cc2n1 + [H] | 112.6
mercapto: NCc1ccc2ccc(S)nc2c1 | NCc1c[c]c2ccc(S)nc2c1 + [H] | 112.7
hydroxymethyl: NCc1ccc2ccc(CO)nc2c1 | NCc1c[c]c2ccc(CO)nc2c1 + [H] | 112.8
acetoxy: CC(=O)Oc1ccc2ccc(CN)cc2n1 | CC(=O)Oc1ccc2[c]cc(CN)cc2n1 + [H] | 112.8
chloro: NCc1ccc2ccc(Cl)nc2c1 | NCc1c[c]c2ccc(Cl)nc2c1 + [H] | 112.8
acetyl: CC(=O)c1ccc2ccc(CN)cc2n1 | CC(=O)c1ccc2[c]cc(CN)cc2n1 + [H] | 112.8
nitro: NCc1ccc2ccc([N+](=O)[O-])nc2c1 | NCc1c[c]c2ccc([N+](=O)[O-])nc2c1 + [H] | 113.1
carboxy: NCc1ccc2ccc(C(=O)O)nc2c1 | NCc1c[c]c2ccc(C(=O)O)nc2c1 + [H] | 113.1

tert-butyl: CC(S)CC(C)(C)C | [CH3] + CC(C)(C)C[CH]S | 81.0
methylsulfonyl: CC(S)CS(C)(=O)=O | [CH3] + CS(=O)(=O)C[CH]S | 82.0
isopropyl: CC(C)CC(C)S | CC(C)C[CH]S + [CH3] | 83.2
chloro: CC(S)CCl | [CH3] + S[CH]CCl | 83.5
ethyl: CCCC(C)S | CCC[CH]S + [CH3] | 83.7
H: CC(C)S | [CH3] + C[CH]S | 83.7
acetamido: CC(=O)NCC(C)S | CC(=O)NC[CH]S + [CH3] | 83.9
benzyl: CC(S)CCc1ccccc1 | [CH3] + S[CH]CCc1ccccc1 | 84.3
carbamoyl: CC(S)CC(N)=O | [CH3] + NC(=O)C[CH]S | 84.3
fluoro: CC(S)CF | [CH3] + FC[CH]S | 84.5
cyano: CC(S)CC#N | [CH3] + N#CC[CH]S | 85.1
acetyl: CC(=O)CC(C)S | CC(=O)C[CH]S + [CH3] | 85.2

benzyl: CC(=O)NC(C)CCc1ccccc1 | [CH2]C(CCc1ccccc1)NC(C)=O + [H] | 101.7
tert-butyl: CC(=O)NC(C)CC(C)(C)C | [CH2]C(CC(C)(C)C)NC(C)=O + [H] | 101.8
methyl: CCC(C)NC(C)=O | [CH2]C(CC)NC(C)=O + [H] | 101.9
phenyl: CC(=O)NC(C)Cc1ccccc1 | [CH2]C(Cc1ccccc1)NC(C)=O + [H] | 102.2
carbamoyl: CC(=O)NC(C)CC(N)=O | [CH2]C(CC(N)=O)NC(C)=O + [H] | 102.3
amino: CC(=O)NC(C)CN | [CH2]C(CN)NC(C)=O + [H] | 102.4
ethynyl: C#CCC(C)NC(C)=O | C#CCC([CH2])NC(C)=O + [H] | 102.6
fluoro: CC(=O)NC(C)CF | [CH2]C(CF)NC(C)=O + [H] | 102.6
methylsulfonyl: CC(=O)NC(C)CS(C)(=O)=O | [CH2]C(CS(C)(=O)=O)NC(C)=O + [H] | 102.8
aminomethyl: CC(=O)NC(C)CCN | [CH2]C(CCN)NC(C)=O + [H] | 102.9
cyano: CC(=O)NC(C)CC#N | [CH2]C(CC#N)NC(C)=O + [H] | 102.9
acetamido: CC(=O)NCC(C)NC(C)=O | [CH2]C(CNC(C)=O)NC(C)=O + [H] | 103.0